Computed vibrations (isolated molecules, harmonic):

**COC[C@@H]1O[C@@H](F)CC[C@@H]1OC(F)(F)F, C8H12F4O3**

Frequencies (harmonic, cm-1): 31, 47, 66, 78, 96, 122, 155, 178, 192, 208, 247, 319, 332, 379, 421, 438, 453, 498, 554, 572, 588, 638, 656, 723, 742, 833, 871, 886, 923, 954, 978, 1008, 1027, 1051, 1086, 1095, 1134, 1151, 1182, 1184, 1192, 1204, 1224, 1244, 1245, 1265, 1271, 1320, 1330, 1353, 1366, 1390, 1396, 1414, 1423, 1432, 1446, 1483, 1484, 1496, 1501, 1513, 1532, 3002, 3012, 3044, 3060, 3063, 3065, 3072, 3113, 3118, 3120, 3127, 3145
Zero-point energy: 5.738 eV
Entropy at 298.15 K (vibrations below 60 cm^-1 counted as 60): 505.0 J/(mol K)
Rotational constants (GHz): 0.738, 0.487, 0.336

**COC[C@@H]1O[C@H](F)CC[C@@H]1OC(F)(F)F, C8H12F4O3**

Frequencies (harmonic, cm-1): 30, 45, 68, 72, 94, 117, 180, 186, 210, 212, 248, 307, 327, 339, 423, 436, 476, 480, 526, 564, 575, 614, 638, 672, 744, 839, 883, 904, 925, 946, 1006, 1023, 1051, 1090, 1111, 1124, 1148, 1165, 1176, 1183, 1187, 1198, 1229, 1233, 1247, 1260, 1269, 1319, 1330, 1342, 1349, 1379, 1402, 1410, 1424, 1438, 1446, 1484, 1487, 1498, 1501, 1513, 1532, 2988, 2992, 3003, 3013, 3043, 3059, 3065, 3071, 3110, 3119, 3128, 3147
Zero-point energy: 5.726 eV
Entropy at 298.15 K (vibrations below 60 cm^-1 counted as 60): 505.6 J/(mol K)
Rotational constants (GHz): 0.713, 0.469, 0.330

**COC[C@@H]1OC[C@@](NC(C)=O)(C(=O)NC2NCCN2)C[C@@H]1SC, C14H26N4O4S**

Frequencies (harmonic, cm-1): 13, 30, 32, 39, 54, 57, 68, 77, 86, 101, 102, 105, 130, 139, 162, 163, 187, 211, 224, 236, 249, 254, 257, 288, 308, 344, 355, 367, 406, 412, 430, 518, 532, 543, 562, 584, 608, 632, 646, 655, 674, 727, 743, 748, 771, 818, 835, 859, 865, 878, 905, 929, 946, 956, 969, 973, 978, 989, 1003, 1015, 1026, 1033, 1044, 1048, 1060, 1077, 1117, 1122, 1136, 1143, 1148, 1153, 1172, 1186, 1192, 1202, 1227, 1237, 1239, 1241, 1258, 1278, 1283, 1300, 1308, 1312, 1334, 1345, 1354, 1357, 1365, 1373, 1390, 1402, 1406, 1410, 1446, 1451, 1452, 1474, 1479, 1481, 1484, 1490, 1494, 1499, 1501, 1513, 1518, 1523, 1530, 1539, 1547, 1715, 1746, 2979, 2981, 2994, 3033, 3033, 3035, 3044, 3046, 3050, 3055, 3057, 3058, 3087, 3091, 3101, 3116, 3132, 3134, 3143, 3147, 3156, 3157, 3522, 3533, 3582, 3637
Zero-point energy: 11.395 eV
Entropy at 298.15 K (vibrations below 60 cm^-1 counted as 60): 709.9 J/(mol K)
Rotational constants (GHz): 0.440, 0.129, 0.123

**COC[C@@H]1OC[C@](NC(C)=O)(C(=O)NC2NCCN2)C[C@@H]1SC, C14H26N4O4S**

Frequencies (harmonic, cm-1): 28, 30, 42, 45, 50, 58, 62, 69, 81, 94, 102, 115, 124, 126, 150, 167, 189, 206, 229, 230, 239, 263, 271, 301, 303, 321, 346, 391, 398, 408, 424, 440, 504, 553, 564, 583, 622, 634, 655, 665, 700, 707, 738, 746, 781, 811, 819, 845, 852, 869, 888, 897, 922, 944, 976, 978, 985, 994, 998, 1006, 1010, 1033, 1056, 1062, 1074, 1084, 1116, 1134, 1140, 1150, 1158, 1162, 1185, 1190, 1194, 1202, 1234, 1247, 1256, 1265, 1275, 1282, 1288, 1300, 1324, 1327, 1339, 1358, 1361, 1366, 1377, 1381, 1392, 1404, 1410, 1411, 1431, 1437, 1469, 1474, 1481, 1482, 1485, 1491, 1492, 1493, 1505, 1507, 1513, 1519, 1533, 1543, 1596, 1715, 1729, 2995, 3004, 3009, 3028, 3044, 3047, 3049, 3052, 3058, 3062, 3070, 3082, 3086, 3095, 3112, 3128, 3132, 3137, 3140, 3142, 3149, 3150, 3480, 3492, 3551, 3567
Zero-point energy: 11.397 eV
Entropy at 298.15 K (vibrations below 60 cm^-1 counted as 60): 714.0 J/(mol K)
Rotational constants (GHz): 0.322, 0.186, 0.137

**COC[C@@H]1c2nnncc2O[C@@H]1S(=O)(=O)NC(C)C, C10H16N4O4S**

Frequencies (harmonic, cm-1): 27, 44, 60, 66, 86, 94, 135, 161, 165, 183, 207, 228, 236, 257, 270, 278, 288, 300, 330, 351, 376, 403, 434, 472, 520, 528, 544, 570, 599, 608, 621, 696, 702, 777, 784, 831, 862, 891, 924, 925, 936, 939, 952, 967, 994, 998, 1046, 1078, 1083, 1120, 1152, 1162, 1181, 1188, 1194, 1195, 1207, 1235, 1240, 1261, 1291, 1313, 1330, 1342, 1353, 1367, 1391, 1394, 1409, 1425, 1431, 1461, 1468, 1485, 1493, 1495, 1501, 1506, 1508, 1519, 1520, 1598, 1635, 3014, 3018, 3036, 3039, 3041, 3061, 3071, 3086, 3111, 3118, 3119, 3130, 3146, 3147, 3215, 3492
Zero-point energy: 7.566 eV
Entropy at 298.15 K (vibrations below 60 cm^-1 counted as 60): 576.8 J/(mol K)
Rotational constants (GHz): 0.465, 0.349, 0.290